**Computed geometry (isolated molecules, Å, at the energy minimum)**

C=CC(O)(O)CC(C)C, C7H14O2

23
C=CC(O)(O)CC(C)C C7H14O2
C 0.60 -0.44 -0.96
H -1.22 -1.30 -1.77
C 0.35 0.46 1.93
H 1.35 -0.73 -0.22
H 2.07 0.52 -2.24
C 1.30 -0.25 -2.30
H 0.59 0.05 -3.07
H -2.39 0.51 0.31
H 0.76 1.66 -0.57
H 0.85 -0.82 3.51
C 0.12 -0.54 2.77
O -1.80 0.20 1.00
H -0.81 -1.09 2.74
H 1.28 1.01 1.96
H 1.78 -1.17 -2.63
C -0.61 0.95 0.88
H 0.05 -2.47 -1.45
C -0.43 -1.57 -1.07
C -0.01 0.89 -0.53
H -0.79 1.19 -1.23
H -0.88 -1.80 -0.11
O -0.89 2.32 1.09
H -1.26 2.39 1.98

Rotational constants (GHz): 2.254, 1.100, 0.988

C=CC(O)(O)CCC, C6H12O2

20
C=CC(O)(O)CCC C6H12O2
C 0.05 0.68 2.65
H 2.71 -0.92 -2.12
H 0.50 1.40 3.31
H 1.65 0.12 -0.12
O -2.38 0.59 0.19
H -2.84 0.69 1.03
H -0.36 1.08 -1.27
C 1.70 -0.52 -2.17
C 1.05 -0.49 -0.80
H -0.98 -0.54 -1.54
H 1.13 -1.14 -2.86
H 1.03 -1.49 -0.37
H -0.03 -0.35 2.99
C -1.08 0.11 0.48
C -0.41 1.03 1.45
H -1.63 -1.73 0.44
H -0.33 2.06 1.11
H 1.76 0.48 -2.60
O -1.17 -1.16 1.07
C -0.36 0.07 -0.86

Rotational constants (GHz): 2.883, 1.322, 1.129

C=CC(O)(O)CCCO, C6H12O3

21
C=CC(O)(O)CCCO C6H12O3
H 1.97 1.04 -0.11
H -1.09 -2.43 0.74
C -0.91 -1.52 1.30
H -1.38 -2.36 3.16
C 0.74 -0.70 -0.39
H 1.39 -1.30 0.24
C -0.49 -0.34 0.46
H 1.53 2.13 -2.28
C 1.55 0.47 -0.94
H -2.35 0.04 0.07
C -1.06 -1.48 2.62
H 0.37 0.87 -2.70
H -0.07 1.50 0.72
C 0.82 1.42 -1.87
H 0.39 -1.34 -1.21
H 2.40 0.05 -1.48
O -0.17 2.19 -1.19
O -0.27 0.75 1.29
O -1.56 -0.06 -0.46
H -0.88 -0.57 3.17
H -0.95 1.63 -1.13

Rotational constants (GHz): 3.154, 1.049, 0.976

C=CC(O)(O)CCF, C5H9FO2

17
C=CC(O)(O)CCF C5H9FO2
H -3.05 -0.21 -0.76
C 0.29 -0.18 0.23
H -0.62 0.76 1.64
H 1.75 -0.74 -1.30
H -2.22 -1.38 0.29
O 0.28 0.72 1.31
C -0.91 0.02 -0.69
H 3.39 1.00 -0.84
C -2.23 -0.36 -0.07
H 0.92 -1.65 1.30
H -0.92 1.06 -1.01
H 2.31 1.67 0.51
F -2.48 0.46 1.05
O 0.19 -1.52 0.70
C 1.58 -0.00 -0.52
H -0.77 -0.60 -1.58
C 2.48 0.95 -0.27

Rotational constants (GHz): 3.815, 1.292, 1.240

C=CC(O)(O)CN, C4H9NO2

16
C=CC(O)(O)CN C4H9NO2
H -0.95 -2.71 1.92
C -0.59 1.03 -0.24
H -0.80 1.32 0.79
H 2.02 -0.63 0.41
H 0.34 -1.43 2.24
N 0.13 2.03 -1.02
C -0.51 -1.41 0.33
H -0.47 2.81 -1.26
C 0.25 -0.25 -0.23
H -1.23 -1.86 -0.36
O 0.63 -0.58 -1.53
H -1.53 0.81 -0.74
H 0.79 0.28 -1.96
O 1.38 0.08 0.56
C -0.37 -1.88 1.56
H 0.91 2.39 -0.48

Rotational constants (GHz): 4.510, 1.873, 1.816

C=CC(O)(O)COC(C)=O, C6H10O4

20
C=CC(O)(O)COC(C)=O C6H10O4
C -1.05 0.83 -1.42
H -1.67 2.71 -2.20
H 0.72 -1.80 -1.05
O -0.23 -2.40 1.28
C -0.08 -1.17 -0.65
H -1.65 -0.18 0.89
H 2.77 0.62 2.26
O 0.07 0.10 -1.28
C 1.45 -0.69 1.29
H 0.98 1.12 2.25
O -0.85 -0.17 1.42
H 0.03 2.65 -1.65
H -1.05 -1.60 -0.89
H -0.14 -2.42 2.23
H 2.21 -1.41 1.01
C -0.77 2.11 -2.15
H -0.42 1.88 -3.16
O -2.13 0.49 -1.02
C 1.75 0.41 1.97
C 0.05 -1.08 0.87

Rotational constants (GHz): 2.196, 0.916, 0.805